Conformers of CC(=O)[C@@H](/C(=N/[C@@H]1CC[C@H](F)CCN1)C1CCCC1)c1cc[nH]n1, calculated (isolated molecules, atoms numbered as in the SMILES, hydrogens last, from a machine-learned potential, ±0.1 kcal/mol)

conformer  shape                                                                                          relative energy (kcal/mol)
1          C1-C2-C4-C5 -100°; C2-C4-C5-N6 47°; C5-N6-C7-C8 -125°; C4-C5-C15-C16 -41°; C2-C4-C20-C21 -85°  0.00
2          C1-C2-C4-C5 -96°; C2-C4-C5-N6 54°; C5-N6-C7-C8 -78°; C4-C5-C15-C16 70°; C2-C4-C20-C21 -83°     1.63
3          C1-C2-C4-C5 -76°; C2-C4-C5-N6 -3°; C5-N6-C7-C8 -150°; C4-C5-C15-C16 17°; C2-C4-C20-C21 93°     2.23
4          C1-C2-C4-C5 -100°; C2-C4-C5-N6 50°; C5-N6-C7-C8 75°; C4-C5-C15-C16 58°; C2-C4-C20-C21 -91°     2.50
5          C1-C2-C4-C5 -91°; C2-C4-C5-N6 41°; C5-N6-C7-C8 -159°; C4-C5-C15-C16 74°; C2-C4-C20-C21 74°     3.06